Bond lengths and angles, calculated (gas phase, atoms numbered as in the SMILES, hydrogens last)

C#CCC/C(=N\CBr)OC

| bond | length (Å) |
| --- | --- |
| C1#C2 | 1.205 |
| C2-C3 | 1.461 |
| C3-C4 | 1.535 |
| C4-C5 | 1.501 |
| C5=N6 | 1.272 |
| N6-C7 | 1.425 |
| C7-Br8 | 1.974 |
| C5-O9 | 1.341 |
| O9-C10 | 1.429 |

| angle | value (degrees) |
| --- | --- |
| C1-C2-C3 | 177.9 |
| C2-C3-C4 | 112.1 |
| C3-C4-C5 | 111.5 |
| C4-C5-N6 | 129.7 |
| C4-C5-O9 | 110.2 |
| N6-C5-O9 | 120.1 |
| C5-N6-C7 | 118.7 |
| N6-C7-Br8 | 112.2 |
| C5-O9-C10 | 115.9 |

C#CCC/C(=N\CC(F)F)OC

| bond | length (Å) |
| --- | --- |
| C1#C2 | 1.205 |
| C2-C3 | 1.462 |
| C3-C4 | 1.535 |
| C4-C5 | 1.503 |
| C5=N6 | 1.268 |
| N6-C7 | 1.444 |
| C7-C8 | 1.507 |
| C8-F9 | 1.363 |
| C8-F10 | 1.359 |
| C5-O11 | 1.348 |
| O11-C12 | 1.426 |

| angle | value (degrees) |
| --- | --- |
| C1-C2-C3 | 178.3 |
| C2-C3-C4 | 112.2 |
| C3-C4-C5 | 111.5 |
| C4-C5-N6 | 130.6 |
| C4-C5-O11 | 109.4 |
| N6-C5-O11 | 120.0 |
| C5-N6-C7 | 120.2 |
| N6-C7-C8 | 109.4 |
| C7-C8-F9 | 109.9 |
| C7-C8-F10 | 109.7 |
| F9-C8-F10 | 106.9 |
| C5-O11-C12 | 115.9 |

C#CCC/C(=N\CC=O)OC

| bond | length (Å) |
| --- | --- |
| C1#C2 | 1.205 |
| C2-C3 | 1.460 |
| C3-C4 | 1.535 |
| C4-C5 | 1.501 |
| C5=N6 | 1.269 |
| N6-C7 | 1.437 |
| C7-C8 | 1.510 |
| C8=O9 | 1.205 |
| C5-O10 | 1.346 |
| O10-C11 | 1.426 |

| angle | value (degrees) |
| --- | --- |
| C1-C2-C3 | 178.2 |
| C2-C3-C4 | 111.1 |
| C3-C4-C5 | 111.7 |
| C4-C5-N6 | 130.0 |
| C4-C5-O10 | 110.0 |
| N6-C5-O10 | 120.0 |
| C5-N6-C7 | 119.4 |
| N6-C7-C8 | 114.5 |
| C7-C8-O9 | 124.7 |
| C5-O10-C11 | 115.8 |

C#CCC/C(=N/CCC#N)OC

| bond | length (Å) |
| --- | --- |
| C1#C2 | 1.205 |
| C2-C3 | 1.462 |
| C3-C4 | 1.526 |
| C4-C5 | 1.501 |
| C5=N6 | 1.267 |
| N6-C7 | 1.452 |
| C7-C8 | 1.526 |
| C8-C9 | 1.462 |
| C9#N10 | 1.156 |
| C5-O11 | 1.358 |
| O11-C12 | 1.424 |

| angle | value (degrees) |
| --- | --- |
| C1-C2-C3 | 178.3 |
| C2-C3-C4 | 110.9 |
| C3-C4-C5 | 112.3 |
| C4-C5-N6 | 121.4 |
| C4-C5-O11 | 118.6 |
| N6-C5-O11 | 120.0 |
| C5-N6-C7 | 117.0 |
| N6-C7-C8 | 108.2 |
| C7-C8-C9 | 111.5 |
| C8-C9-N10 | 178.3 |
| C5-O11-C12 | 119.7 |

C#CCC/C(=N/CCC(C)=O)OC

| bond | length (Å) |
| --- | --- |
| C1#C2 | 1.205 |
| C2-C3 | 1.462 |
| C3-C4 | 1.525 |
| C4-C5 | 1.502 |
| C5=N6 | 1.266 |
| N6-C7 | 1.457 |
| C7-C8 | 1.528 |
| C8-C9 | 1.514 |
| C9-C10 | 1.507 |
| C9=O11 | 1.212 |
| C5-O12 | 1.361 |
| O12-C13 | 1.423 |

| angle | value (degrees) |
| --- | --- |
| C1-C2-C3 | 178.4 |
| C2-C3-C4 | 110.9 |
| C3-C4-C5 | 112.2 |
| C4-C5-N6 | 121.1 |
| C4-C5-O12 | 118.3 |
| N6-C5-O12 | 120.7 |
| C5-N6-C7 | 118.1 |
| N6-C7-C8 | 110.2 |
| C7-C8-C9 | 112.7 |
| C8-C9-C10 | 117.3 |
| C8-C9-O11 | 121.1 |
| C10-C9-O11 | 121.6 |
| C5-O12-C13 | 119.6 |

C#CCC/C(=N\CO)OC

| bond | length (Å) |
| --- | --- |
| C1#C2 | 1.205 |
| C2-C3 | 1.462 |
| C3-C4 | 1.535 |
| C4-C5 | 1.503 |
| C5=N6 | 1.269 |
| N6-C7 | 1.450 |
| C7-O8 | 1.415 |
| C5-O9 | 1.346 |
| O9-C10 | 1.427 |

| angle | value (degrees) |
| --- | --- |
| C1-C2-C3 | 178.1 |
| C2-C3-C4 | 112.1 |
| C3-C4-C5 | 111.7 |
| C4-C5-N6 | 129.7 |
| C4-C5-O9 | 109.9 |
| N6-C5-O9 | 120.5 |
| C5-N6-C7 | 117.6 |
| N6-C7-O8 | 112.2 |
| C5-O9-C10 | 115.8 |